**Computed bond dissociation enthalpies (gas phase, 298.15 K, from a machine-learned potential, ±1.8 kJ/mol)**

Oc1cc(F)[nH]n1

{"bond": "O-H", "radicals_formed": "[O]c1cc(F)[nH]n1 + hydrogen atom ([H])", "bond_dissociation_enthalpy_kj_per_mol": 369.1}
{"bond": "N-H", "radicals_formed": "OC1=N[N]C(F)=C1 + hydrogen atom ([H])", "bond_dissociation_enthalpy_kj_per_mol": 395.0}
{"bond": "C-O", "radicals_formed": "hydroxyl radical ([OH]) + Fc1c[c]n[nH]1", "bond_dissociation_enthalpy_kj_per_mol": 492.1}
{"bond": "C-H", "radicals_formed": "Oc1[c]c(F)[nH]n1 + hydrogen atom ([H])", "bond_dissociation_enthalpy_kj_per_mol": 515.7}
{"bond": "C-F", "radicals_formed": "Oc1c[c][nH]n1 + fluorine atom ([F])", "bond_dissociation_enthalpy_kj_per_mol": 537.3}

C=C(C)CC(=O)Cl

{"bond": "C-C", "radicals_formed": "[CH2]C(=C)C + O=[C]Cl", "bond_dissociation_enthalpy_kj_per_mol": 307.3}
{"bond": "C-H", "radicals_formed": "C=C(C)[CH]C(=O)Cl + hydrogen atom ([H])", "bond_dissociation_enthalpy_kj_per_mol": 346.0}
{"bond": "C-Cl", "radicals_formed": "C=C(C)C[C]=O + chlorine atom ([Cl])", "bond_dissociation_enthalpy_kj_per_mol": 351.7}
{"bond": "C-H", "radicals_formed": "[CH2]C(=C)CC(=O)Cl + hydrogen atom ([H])", "bond_dissociation_enthalpy_kj_per_mol": 373.8}
{"bond": "C-C", "radicals_formed": "C=[C]C + [CH2]C(=O)Cl", "bond_dissociation_enthalpy_kj_per_mol": 393.2}
{"bond": "C-C", "radicals_formed": "C=[C]CC(=O)Cl + methyl radical ([CH3])", "bond_dissociation_enthalpy_kj_per_mol": 424.8}
{"bond": "C-H", "radicals_formed": "[CH]=C(C)CC(=O)Cl + hydrogen atom ([H])", "bond_dissociation_enthalpy_kj_per_mol": 470.0}

OC(CF)C1CCC1

{"bond": "C-C", "radicals_formed": "O[CH]CF + [CH]1CCC1", "bond_dissociation_enthalpy_kj_per_mol": 367.5}
{"bond": "C-C", "radicals_formed": "O[CH]C1CCC1 + [CH2]F", "bond_dissociation_enthalpy_kj_per_mol": 370.7}
{"bond": "C-H", "radicals_formed": "O[C](CF)C1CCC1 + hydrogen atom ([H])", "bond_dissociation_enthalpy_kj_per_mol": 391.3}
{"bond": "C-O", "radicals_formed": "hydroxyl radical ([OH]) + FC[CH]C1CCC1", "bond_dissociation_enthalpy_kj_per_mol": 401.5}
{"bond": "C-H", "radicals_formed": "OC(CF)[C]1CCC1 + hydrogen atom ([H])", "bond_dissociation_enthalpy_kj_per_mol": 417.6}
{"bond": "C-H", "radicals_formed": "OC(CF)C1C[CH]C1 + hydrogen atom ([H])", "bond_dissociation_enthalpy_kj_per_mol": 418.5}
{"bond": "C-H", "radicals_formed": "OC(CF)C1[CH]CC1 + hydrogen atom ([H])", "bond_dissociation_enthalpy_kj_per_mol": 421.4}
{"bond": "C-H", "radicals_formed": "OC([CH]F)C1CCC1 + hydrogen atom ([H])", "bond_dissociation_enthalpy_kj_per_mol": 422.7}
{"bond": "O-H", "radicals_formed": "[O]C(CF)C1CCC1 + hydrogen atom ([H])", "bond_dissociation_enthalpy_kj_per_mol": 450.2}
{"bond": "C-F", "radicals_formed": "[CH2]C(O)C1CCC1 + fluorine atom ([F])", "bond_dissociation_enthalpy_kj_per_mol": 476.8}